# Computed reaction enthalpies from bond strengths (isolated molecules, 298.15 K, bond dissociation enthalpies in kcal/mol, machine-learned potential, ±0.5 kcal/mol)

C#CC(=O)CC=C + chlorine (ClCl) → C=CCC(=O)Cl + chloroacetylene (C#CCl): ΔH -21.3 kcal/mol
  broken: C-C in C#CC(=O)CC=C 114.7, Cl-Cl in chlorine (ClCl) 57.8
  formed: C-Cl in C=CCC(=O)Cl 84.2, C-Cl in chloroacetylene (C#CCl) 109.6

Cc1ccc(CS)cc1 + chloromethane (CCl) → CSCc1ccc(C)cc1 + hydrogen chloride (Cl): ΔH -6.9 kcal/mol
  broken: S-H in Cc1ccc(CS)cc1 87.4, C-Cl in chloromethane (CCl) 83.6
  formed: S-C in CSCc1ccc(C)cc1 74.9, H-Cl in hydrogen chloride (Cl) 103.0

CSCC(C)C(=O)O + ammonia (N) → CSCC(C)C(N)=O + water (O): ΔH -1.7 kcal/mol
  broken: C-O in CSCC(C)C(=O)O 109.1, N-H in ammonia (N) 107.2
  formed: C-N in CSCC(C)C(N)=O 99.4, O-H in water (O) 118.6